**Computed electron affinities of radicals (isolated molecules, 298.15 K, ±2 kJ/mol)**

| radical | anion | electron affinity (kJ/mol) |
| --- | --- | --- |
| CCc1cc(C[O])cc(C(C)C)c1 | CCc1cc(C[O-])cc(C(C)C)c1 | 205.5 |